# Enthalpies of isomers, computed (isolated molecules, 298.15 K)

## C13H22 (±1 kJ/mol)

isomer	ΔH relative to the lowest isomer listed (kJ/mol)
CC(C)[C@H]1CCC=C[C@H]1C1CCC1	6.9
CC(C)[C@H]1CCC=C[C@@H]1C1CCC1	0.0

## C15H19NO3 (±1.2 kJ/mol)

isomer	ΔH relative to the lowest isomer listed (kJ/mol)
COC(=O)O[C@H]1C[C@@H]1CN(C)/C=C/c1ccccc1	0.0
COC(=O)O[C@H]1C[C@H]1CN(C)/C=C\c1ccccc1	23.8
COC(=O)O[C@H]1C[C@H]1CN(C)/C=C/c1ccccc1	4.1
COC(=O)O[C@H]1C[C@@H]1CN(C)/C=C\c1ccccc1	19.0

## C8H8BrNO (±0.9 kJ/mol)

isomer	ΔH relative to the lowest isomer listed (kJ/mol)
C/C(=N/O)c1ccccc1Br	3.4
C/C(=N\O)c1ccccc1Br	0.0

## C10H9N3O (±1 kJ/mol)

isomer	ΔH relative to the lowest isomer listed (kJ/mol)
Cc1ccnc2c(/C=N\O)ccnc12	9.6
Cc1ccnc2c(/C=N/O)ccnc12	0.0

## C9H10N2O2 (±1 kJ/mol)

isomer	ΔH relative to the lowest isomer listed (kJ/mol)
CC(=O)OC/N=C\c1ccncc1	23.9
CC(=O)OC/N=C/c1ccncc1	0.0

## C10H14O2 (±2 kJ/mol)

isomer	ΔH relative to the lowest isomer listed (kJ/mol)
C#CC[C@H](C)OC(=O)CC1CC1	195.6
C=CCCC(=O)/C=C(\O)C1CC1	118.0
C#C[C@H]1CC[C@@H](C(C)=O)[C@@H]1OC	191.2
COC[C@H](O)c1ccc(C)cc1	29.5
CC(=O)[C@@H]1C=C[C@H](CCO)C=C1	77.0
C=CC/C=C\OCC(=C)C(C)=O	193.5
C=C(C)[C@H](CO)Cc1ccco1	102.2
OCCc1ccc(CCO)cc1	0.0

## C14H14S (±1 kJ/mol)

isomer	ΔH relative to the lowest isomer listed (kJ/mol)
C/C(=C\c1cccs1)c1ccc(C)cc1	0.0
C/C(=C/c1cccs1)c1ccc(C)cc1	1.0

## C7H11NO (±0.8 kJ/mol)

isomer	ΔH relative to the lowest isomer listed (kJ/mol)
OC/N=C\C=C/C1CC1	15.2
OC/N=C/C=C/C1CC1	0.0
OC/N=C\C=C\C1CC1	14.1
OC/N=C/C=C\C1CC1	3.3